Calculated positions (Å), relaxed molecules. Atoms in no particular order

Positions:
H1 -0.745 -2.490 -0.522
H2 -1.977 -1.513 1.128
H3 0.287 1.273 2.469
H4 -1.229 0.843 0.916
H5 -1.873 1.228 -1.342
C6 0.527 0.460 -0.247
C7 -1.884 0.197 -0.978
H8 1.070 2.527 1.505
C9 -0.891 0.097 0.190
H10 1.632 -0.471 1.327
H11 -2.846 -2.183 -1.731
H12 2.917 1.831 -0.201
C13 2.933 0.847 0.275
H14 0.502 1.433 -0.753
C15 1.206 1.536 1.946
C16 1.569 0.520 0.869
H17 0.871 -0.271 -0.982
H18 -2.899 0.017 -0.605
H19 -0.620 -0.658 -2.516
O20 -0.249 -2.292 0.283
H21 3.219 0.114 -0.480
H22 3.706 0.861 1.044
H23 -2.281 -0.366 -3.012
C24 -0.932 -1.241 0.933
C25 -1.654 -0.701 -2.183
O26 -1.912 -2.083 -1.924
H27 1.999 1.609 2.690
H28 -0.448 -1.125 1.902

Bonds of each atom but hydrogen, with their lengths:
C6: C9 1.528, H14 1.097, C16 1.528, H17 1.092
C7: H5 1.093, C9 1.536, H18 1.096, C25 1.520
C9: H4 1.094, C6 1.528, C7 1.536, C24 1.531
C13: H12 1.093, C16 1.523, H21 1.090, H22 1.090
C15: H3 1.090, H8 1.093, C16 1.524, H27 1.090
C16: C6 1.528, H10 1.094, C13 1.523, C15 1.524
O20: H1 0.966, C24 1.412
C24: H2 1.097, C9 1.531, O20 1.412, H28 1.089
C25: C7 1.520, H19 1.087, H23 1.092, O26 1.430
O26: H11 0.959, C25 1.430

C9 [C@H]: H4, C24, C7 anticlockwise seen from C6

SMILES: CC(C)C[C@H](CO)CCO

Atoms in the order of the SMILES: C15, C16, C13, C6, C9, C24, O20, C7, C25, O26

Positions:
O1 0.368 -1.419 -1.706
S2 -1.201 -3.266 0.921
H3 2.077 1.278 1.227
O4 -0.214 3.089 -1.481
H5 0.522 -3.721 -0.629
C6 0.437 -1.608 -0.519
C7 0.407 -2.962 0.137
H8 1.067 2.623 0.681
H9 1.087 0.777 -0.997
C10 0.480 0.722 -0.095
H11 -2.166 2.632 -1.406
C12 -0.960 1.060 -0.432
C13 1.057 1.584 1.002
H14 1.202 -3.054 0.873
C15 -1.124 2.364 -1.159
H16 -1.572 1.092 0.474
H17 0.460 1.495 1.908
H18 -1.391 0.285 -1.070
O19 0.529 -0.637 0.402
H20 -1.066 -2.333 1.870

Bonds of each atom but hydrogen, with their lengths:
O1: C6 1.204
S2: C7 1.815, H20 1.338
O4: C15 1.207
C6: O1 1.204, C7 1.505, O19 1.341
C7: S2 1.815, H5 1.084, C6 1.505, H14 1.087
C10: H9 1.089, C12 1.517, C13 1.510, O19 1.448
C12: C10 1.517, C15 1.502, H16 1.094, H18 1.092
C13: H3 1.088, H8 1.088, C10 1.510, H17 1.089
C15: O4 1.207, H11 1.104, C12 1.502
O19: C6 1.341, C10 1.448

Double bonds: O1=C6, O4=C15

C10 [C@H]: H9, C12, O19 anticlockwise seen from C13

SMILES: C[C@H](CC=O)OC(=O)CS

Atoms in the order of the SMILES: C13, C10, C12, C15, O4, O19, C6, O1, C7, S2

Positions:
C1 1.386 -1.767 2.860
C2 -2.584 1.078 0.203
C3 3.627 -0.951 0.226
N4 -4.028 2.879 -0.476
C5 2.173 -0.888 0.659
H6 4.111 -1.884 0.511
H7 -4.216 1.901 1.323
H8 -1.711 2.252 -2.835
C9 -1.854 1.157 -0.985
C10 -3.323 2.956 -1.605
H11 -2.322 0.366 0.973
H12 -1.106 -1.266 0.096
C13 0.722 -1.739 -1.030
C14 -0.457 -0.888 -0.687
O15 1.515 -2.013 0.123
H16 -0.057 0.615 -2.078
H17 2.582 -0.053 2.649
H18 1.323 -1.270 -1.811
C19 -2.242 2.135 -1.899
H20 1.335 -1.700 3.936
C21 -0.717 0.279 -1.285
H22 0.402 -2.719 -1.380
F23 3.708 -0.824 -1.125
C24 -3.646 1.948 0.404
C25 2.064 -0.866 2.155
H26 -3.637 3.715 -2.310
H27 1.762 0.042 0.253
H28 0.873 -2.584 2.372
F29 4.316 0.088 0.764

Bonds of each atom but hydrogen, with their lengths:
C1: H20 1.079, C25 1.330, H28 1.081
C2: C9 1.397, H11 1.081, C24 1.387
C3: C5 1.518, H6 1.089, F23 1.359, F29 1.358
N4: C10 1.333, C24 1.337
C5: C3 1.518, O15 1.409, C25 1.500, H27 1.095
C9: C2 1.397, C19 1.394, C21 1.468
C10: N4 1.333, C19 1.389, H26 1.082
C13: C14 1.494, O15 1.426, H18 1.091, H22 1.089
C14: H12 1.085, C13 1.494, C21 1.337
O15: C5 1.409, C13 1.426
C19: H8 1.082, C9 1.394, C10 1.389
C21: C9 1.468, C14 1.337, H16 1.085
F23: C3 1.359
C24: C2 1.387, N4 1.337, H7 1.082
C25: C1 1.330, C5 1.500, H17 1.083
F29: C3 1.358

Double bonds: C1=C25, C14=C21
Aromatic bonds: C2:C9, C2:C24, N4:C10, N4:C24, C9:C19, C10:C19

C5 [C@H]: H27, O15, C3 anticlockwise seen from C25
C14=C21 E: C13 and C9 on opposite sides

SMILES: C=C[C@H](OC/C=C/c1ccncc1)C(F)F

Atoms in the order of the SMILES: C1, C25, C5, O15, C13, C14, C21, C9, C2, C24, N4, C10, C19, C3, F29, F23

Positions:
C1 -0.017 -1.536 -0.725
H2 0.532 2.524 -0.023
C3 0.181 0.531 0.933
H4 -2.818 -0.063 1.816
O5 -1.865 -0.008 1.963
C6 1.260 0.689 -0.848
O7 0.337 -1.749 -1.997
C8 0.845 -0.520 -0.006
O9 -1.956 0.968 -0.062
N10 0.801 1.560 0.094
O11 -0.910 -2.131 -0.196
H12 1.688 -1.035 0.450
H13 0.525 0.519 1.963
O14 1.741 0.799 -1.945
H15 0.982 -1.080 -2.284
C16 -1.330 0.532 0.864

Bonds of each atom but hydrogen, with their lengths:
C1: O7 1.337, C8 1.514, O11 1.196
C3: C8 1.558, N10 1.465, H13 1.086, C16 1.513
O5: H4 0.966, C16 1.336
C6: C8 1.531, N10 1.363, O14 1.203
O7: C1 1.337, H15 0.973
C8: C1 1.514, C3 1.558, C6 1.531, H12 1.088
O9: C16 1.200
N10: H2 1.008, C3 1.465, C6 1.363
O11: C1 1.196
O14: C6 1.203
C16: C3 1.513, O5 1.336, O9 1.200

Double bonds: C1=O11, C6=O14, O9=C16

SMILES: O=C(O)[C@H]1C(=O)N[C@H]1C(=O)O

Atoms in the order of the SMILES: O11, C1, O7, C8, C6, O14, N10, C3, C16, O9, O5